# Computed conformers (isolated molecules, atoms numbered as in the SMILES, hydrogens last, ±0.4 kJ/mol)

## C=C(C)[C@@](O)(C#N)CS(C)(=O)=O

conformer: shape, energy above the lowest (kJ/mol)
- 1: C1-C2-C4-O5 -138°; C2-C4-O5-H18 -169°; C2-C4-C8-S9 177°; C4-C8-S9-C10 87°; hydrogen bond O5-H···O11 1.88 Å, 0.0
- 2: C1-C2-C4-O5 12°; C2-C4-O5-H18 -170°; C2-C4-C8-S9 -180°; C4-C8-S9-C10 86°; hydrogen bond O5-H···O11 1.88 Å, 0.3
- 3: C1-C2-C4-O5 126°; C2-C4-O5-H18 -174°; C2-C4-C8-S9 179°; C4-C8-S9-C10 87°; hydrogen bond O5-H···O11 1.87 Å, 3.3
- 4: C1-C2-C4-O5 6°; C2-C4-O5-H18 -80°; C2-C4-C8-S9 67°; C4-C8-S9-C10 -81°; hydrogen bond O5-H···O11 1.87 Å, 8.9

## C=C(C)[C@@](O)(C#N)C[N+](=O)[O-]

- 1: C1-C2-C4-O5 13°; C2-C4-O5-H17 -173°; C2-C4-C8-N9 -173°; C4-C8-N9-O10 147°; hydrogen bond O5-H···O11 1.98 Å, 0.0
- 2: C1-C2-C4-O5 125°; C2-C4-O5-H17 -178°; C2-C4-C8-N9 -176°; C4-C8-N9-O10 152°; hydrogen bond O5-H···O11 1.96 Å, 3.8
- 3: C1-C2-C4-O5 140°; C2-C4-O5-H17 -75°; C2-C4-C8-N9 59°; C4-C8-N9-O10 40°; hydrogen bond O5-H···O10 1.97 Å, 4.5
- 4: C1-C2-C4-O5 -127°; C2-C4-O5-H17 65°; C2-C4-C8-N9 -52°; C4-C8-N9-O10 -71°, 8.7
- 5: C1-C2-C4-O5 24°; C2-C4-O5-H17 57°; C2-C4-C8-N9 -53°; C4-C8-N9-O10 103°, 13.7

19
C=C(C)[C@@](O)(C#N)C[N+](=O)[O-] conformer 1, 0.0 kJ/mol
C 0.253 0.852 2.173
C -0.090 -0.027 1.233
C -1.110 -1.106 1.447
C 0.571 0.047 -0.138
O 1.680 0.899 -0.079
C 0.987 -1.319 -0.552
N 1.286 -2.385 -0.885
C -0.478 0.570 -1.129
N -0.011 0.530 -2.553
O -0.850 0.315 -3.404
O 1.177 0.745 -2.770
H 1.009 1.600 1.996
H -0.220 0.815 3.144
H -1.953 -1.021 0.759
H -1.500 -1.049 2.459
H -0.673 -2.093 1.298
H 1.990 1.007 -0.988
H -0.667 1.617 -0.903
H -1.399 0.000 -1.108

19
C=C(C)[C@@](O)(C#N)C[N+](=O)[O-] conformer 2, 3.8 kJ/mol
C -0.761 0.842 1.775
C -0.652 -0.228 0.989
C -1.314 -1.536 1.297
C 0.170 -0.230 -0.294
O 1.078 -1.299 -0.184
C -0.762 -0.451 -1.434
N -1.491 -0.600 -2.319
C 0.887 1.101 -0.514
N 1.625 1.159 -1.817
O 1.765 2.258 -2.312
O 2.068 0.114 -2.284
H -1.349 0.786 2.679
H -0.287 1.789 1.566
H -1.887 -1.459 2.218
H -0.571 -2.323 1.402
H -1.988 -1.827 0.491
H 1.625 -1.277 -0.979
H 0.204 1.942 -0.537
H 1.641 1.238 0.258

19
C=C(C)[C@@](O)(C#N)C[N+](=O)[O-] conformer 3, 4.5 kJ/mol
C -0.158 1.271 -1.244
C -0.583 0.112 -0.740
C -1.880 -0.524 -1.139
C 0.238 -0.695 0.262
O -0.569 -1.249 1.276
C 0.830 -1.845 -0.459
N 1.323 -2.711 -1.044
C 1.431 0.063 0.859
N 1.007 1.303 1.580
O -0.009 1.245 2.264
O 1.714 2.284 1.465
H -0.764 1.800 -1.966
H 0.780 1.733 -0.975
H -2.347 0.047 -1.937
H -2.562 -0.579 -0.293
H -1.718 -1.545 -1.487
H -0.793 -0.514 1.863
H 1.910 -0.567 1.605
H 2.150 0.372 0.109

19
C=C(C)[C@@](O)(C#N)C[N+](=O)[O-] conformer 4, 8.7 kJ/mol
C 0.720 -1.828 0.450
C 0.734 -0.582 -0.027
C 1.922 0.328 0.093
C -0.480 0.014 -0.718
O -0.151 0.540 -1.995
C -1.558 -0.986 -0.882
N -2.373 -1.778 -1.094
C -1.008 1.254 0.018
N -1.223 0.959 1.461
O -2.162 0.233 1.740
O -0.435 1.446 2.257
H 1.593 -2.229 0.945
H -0.148 -2.466 0.370
H 2.176 0.772 -0.868
H 2.780 -0.229 0.460
H 1.722 1.138 0.795
H 0.125 -0.191 -2.557
H -1.962 1.561 -0.400
H -0.271 2.045 -0.048

## C=C(C)[C@@](O)(C#N)C[SiH3]

- 1: C1-C2-C4-O5 -119°; C2-C4-O5-H15 59°; C2-C4-C8-Si9 -55°, 0.0
- 2: C1-C2-C4-O5 13°; C2-C4-O5-H15 57°; C2-C4-C8-Si9 169°, 2.3
- 3: C1-C2-C4-O5 3°; C2-C4-O5-H15 179°; C2-C4-C8-Si9 57°, 5.5
- 4: C1-C2-C4-O5 130°; C2-C4-O5-H15 60°; C2-C4-C8-Si9 169°, 8.6
- 5: C1-C2-C4-O5 -2°; C2-C4-O5-H15 -63°; C2-C4-C8-Si9 168°, 10.8

## C=C(C)[C@@](O)(C#N)Cc1ccc(Cl)cc1

- 1: C1-C2-C4-O5 6°; C2-C4-O5-H21 -174°; C2-C4-C8-C9 175°; C4-C8-C9-C10 87°, 0.0
- 2: C1-C2-C4-O5 -131°; C2-C4-O5-H21 60°; C2-C4-C8-C9 -60°; C4-C8-C9-C10 93°, 1.9
- 3: C1-C2-C4-O5 16°; C2-C4-O5-H21 52°; C2-C4-C8-C9 58°; C4-C8-C9-C10 80°, 2.2
- 4: C1-C2-C4-O5 131°; C2-C4-O5-H21 -179°; C2-C4-C8-C9 175°; C4-C8-C9-C10 88°, 2.6
- 5: C1-C2-C4-O5 -135°; C2-C4-O5-H21 179°; C2-C4-C8-C9 -60°; C4-C8-C9-C10 92°, 5.4

## C=C(C)[C@@](O)(C#N)Cc1ccc([N+](=O)[O-])cc1

- 1: C1-C2-C4-O5 15°; C2-C4-O5-H23 54°; C2-C4-C8-C9 58°; C4-C8-C9-C10 80°; C11-C12-N13-O14 0°, 0.0
- 2: C1-C2-C4-O5 -131°; C2-C4-O5-H23 60°; C2-C4-C8-C9 -61°; C4-C8-C9-C10 92°; C11-C12-N13-O14 179°, 0.1
- 3: C1-C2-C4-O5 17°; C2-C4-O5-H23 59°; C2-C4-C8-C9 -176°; C4-C8-C9-C10 94°; C11-C12-N13-O14 2°, 1.0
- 4: C1-C2-C4-O5 128°; C2-C4-O5-H23 177°; C2-C4-C8-C9 175°; C4-C8-C9-C10 87°; C11-C12-N13-O14 179°, 3.0
- 5: C1-C2-C4-O5 -135°; C2-C4-O5-H23 178°; C2-C4-C8-C9 -61°; C4-C8-C9-C10 91°; C11-C12-N13-O14 179°, 4.1

## C=C(C)CC(O)(C#N)C#N

- 1: C1-C2-C4-C5 -89°; C2-C4-C5-O6 56°; C4-C5-O6-H18 -43°, 0.0
- 2: C1-C2-C4-C5 87°; C2-C4-C5-O6 176°; C4-C5-O6-H18 178°, 2.7
- 3: C1-C2-C4-C5 94°; C2-C4-C5-O6 61°; C4-C5-O6-H18 180°, 4.0
- 4: C1-C2-C4-C5 0°; C2-C4-C5-O6 180°; C4-C5-O6-H18 179°, 7.0
- 5: C1-C2-C4-C5 -20°; C2-C4-C5-O6 -54°; C4-C5-O6-H18 43°, 9.1

18
C=C(C)CC(O)(C#N)C#N conformer 1, 0.0 kJ/mol
C -1.736 -0.012 -1.191
C -0.919 -0.518 -0.260
C -0.564 -1.974 -0.207
C -0.328 0.385 0.791
C 1.011 1.015 0.329
O 0.870 1.718 -0.874
C 1.446 1.984 1.354
N 1.742 2.720 2.194
C 2.061 -0.030 0.203
N 2.846 -0.869 0.085
H -2.023 1.032 -1.182
H -2.161 -0.640 -1.961
H -1.031 -2.519 -1.024
H -0.907 -2.404 0.735
H 0.513 -2.130 -0.255
H -0.154 -0.151 1.724
H -0.992 1.224 0.993
H 0.325 1.169 -1.454

18
C=C(C)CC(O)(C#N)C#N conformer 2, 2.7 kJ/mol
C 2.023 -0.508 -0.162
C 0.743 -0.863 -0.038
C 0.128 -1.969 -0.843
C -0.148 -0.162 0.958
C -0.817 1.116 0.424
O -1.663 1.574 1.453
C 0.208 2.138 0.106
N 0.995 2.961 -0.092
C -1.601 0.842 -0.803
N -2.250 0.630 -1.736
H 2.455 0.279 0.442
H 2.668 -0.995 -0.878
H 0.856 -2.403 -1.524
H -0.723 -1.618 -1.427
H -0.238 -2.757 -0.182
H 0.411 0.146 1.840
H -0.964 -0.808 1.282
H -2.082 2.396 1.180

18
C=C(C)CC(O)(C#N)C#N conformer 3, 4.0 kJ/mol
C -1.122 -1.247 1.344
C -0.412 -0.146 1.091
C -0.796 1.204 1.616
C 0.845 -0.236 0.264
C 0.613 0.031 -1.235
O 0.110 1.337 -1.376
C -0.332 -0.961 -1.799
N -1.073 -1.724 -2.251
C 1.906 -0.106 -1.949
N 2.926 -0.183 -2.487
H -0.820 -2.215 0.967
H -2.029 -1.204 1.930
H -0.001 1.605 2.248
H -1.706 1.143 2.208
H -0.948 1.911 0.802
H 1.291 -1.227 0.348
H 1.584 0.498 0.588
H -0.036 1.521 -2.309

18
C=C(C)CC(O)(C#N)C#N conformer 4, 7.0 kJ/mol
C -0.924 -1.369 0.621
C -0.293 -0.264 1.018
C -0.235 0.137 2.463
C 0.420 0.699 0.111
C 0.430 0.411 -1.390
O 1.157 1.470 -1.973
C -0.945 0.383 -1.944
N -2.002 0.409 -2.410
C 1.098 -0.879 -1.689
N 1.663 -1.850 -1.956
H -0.986 -1.687 -0.409
H -1.410 -2.004 1.348
H 0.800 0.209 2.803
H -0.754 -0.584 3.090
H -0.691 1.117 2.612
H 1.469 0.777 0.407
H -0.008 1.697 0.221
H 1.212 1.330 -2.923